A distorted molecule: calculated positions (Å) and forces (kcal/mol/Å, ±0.2); atoms in the order of the SMILES, hydrogens last

N[C@H]1COO1

Energy above the relaxed shape: 10.0 kcal/mol

| atom | x (Å) | y (Å) | z (Å) | Fx (kcal/mol/Å) | Fy (kcal/mol/Å) | Fz (kcal/mol/Å) |
| --- | --- | --- | --- | --- | --- | --- |
| N1 | -1.102 | -0.057 | -0.908 | -13.1 | 10.2 | -61.2 |
| C2 | 0.144 | 0.246 | -0.415 | 45.2 | 13.7 | 12.2 |
| C3 | 0.384 | 0.257 | 1.096 | -88.8 | -34.1 | -30.9 |
| O4 | 1.453 | -0.594 | 0.969 | 40.3 | -19.4 | 8.7 |
| O5 | 1.119 | -0.907 | -0.447 | -7.4 | 11.7 | 4.8 |
| H6 | -1.542 | -0.909 | -0.561 | 11.5 | 8.1 | -4.2 |
| H7 | -1.044 | -0.021 | -1.970 | -14.3 | -8.1 | 47.3 |
| H8 | 0.636 | 1.120 | -0.941 | -18.5 | -23.6 | 7.9 |
| H9 | -0.536 | -0.200 | 1.564 | 18.4 | -4.8 | -4.0 |
| H10 | 0.472 | 1.149 | 1.606 | 26.7 | 46.2 | 19.5 |